**Calculated enthalpies of isomers (gas phase, 298.15 K)**

C9H17NO (±0.2 kcal/mol)

isomer: relative enthalpy (kcal/mol)
OCCN1C[C@@H]2CCC[C@H]2C1: 12.0
OCCN1C[C@H]2CCC[C@H]2C1: 0.0

C12H25N3 (±0.2 kcal/mol)

CC(C)(C)[C@@]12CCNCC[C@H]1[C@H](NN)C2: 8.1
CC(C)(C)[C@@]12CCNCC[C@@H]1[C@H](NN)C2: 2.4
CC(C)(C)[C@@]12CCNCC[C@H]1[C@@H](NN)C2: 13.9
CC(C)(C)[C@@]12CCNCC[C@@H]1[C@@H](NN)C2: 0.0

C10H15N3OS2 (±0.7 kcal/mol)

C1CS[C@@H]2CC[C@@H](Cc3nnon3)S[C@H]2C1: 62.1
CC(=O)N(c1ncns1)[C@@H]1CCCS[C@H]1C: 0.0
c1nnc(C[C@@H]2CSC[C@H]3CNCS[C@@H]32)o1: 33.2

C9H12O2 (±0.5 kcal/mol)

CC(=O)C[C@H]1C=C[C@H](O)C=C1: 0.0
CC#CCC(=O)[C@@H](O)C1CC1: 37.2

C13H14N6O4 (±1 kcal/mol)

CC(=O)N[C@@H]1c2cncnc2N(C(=O)Oc2cnno2)C[C@H]1C: 0.0
CC(=O)C1(NC(=O)c2nc(C(=O)Nc3cnc[nH]3)no2)CCC1: 2.7
O=C(OC/N=N/[C@@H]1COCN1/C=N\O)c1nc2ccccc2[nH]1: 45.0
CCO/C(=C(/C=N/c1ccccc1)N(O)c1c[nH]nn1)[N+](=O)[O-]: 135.2
CC(=O)c1c(NN)cc(NC(=O)Nc2cnoc2)cc1C(N)=O: 3.7

C10H16N4OS (±0.7 kcal/mol)

C(Cc1nnno1)C[C@@]12CSCC[C@@H]1CN2: 84.7
N#C[C@@]1(C(=O)N[C@H]2CCCCS2)CCNN1: 39.3
CCO/C=C/[C@@H]1C[C@H](Nc2ncsn2)CN1: 44.7
O=C(Nc1ncns1)NC1CCCCCC1: 0.0
C1CO[C@@H]2C[C@H](NCc3nnns3)C[C@@H]2C1: 59.1